Electron affinities of radicals (calculated, isolated molecules, 298.15 K, machine-learned potential, ±0.02 eV)

radical: anion | electron affinity (eV)
CC(C)[CH]C(=O)OO: CC(C)[CH-]C(=O)OO | 2.124
CC(C)(C)[CH]C(=O)OO: CC(C)(C)[CH-]C(=O)OO | 2.192
CC(C)CC(=O)O[O]: CC(C)CC(=O)O[O-] | 2.436
CC(C)(C)CC(=O)O[O]: CC(C)(C)CC(=O)O[O-] | 2.453
C#C[CH]C(=O)OO: C#C[CH-]C(=O)OO | 2.528
C#CCC(=O)O[O]: C#CCC(=O)O[O-] | 2.694
[C]#CCC(=O)OO: [C-]#CCC(=O)OO | 3.408